**Acidities of C=Cc1cocc1CO (calculated, gas phase, 298.15 K, from a machine-learned potential, ±2 kJ/mol)**

ion formed: atom, deprotonation enthalpy (kJ/mol)
- C=Cc1cocc1C[O-]: O, 1542.2